**Computed proton affinities (gas phase, 298.15 K, ±1.9 kJ/mol)**

C#Cc1cc(Cl)no1

ion formed	atom	proton affinity (kJ/mol)
C#Cc1cc(Cl)[nH+]o1	N	833.5

C#Cc1cc(F)no1

ion formed	atom	proton affinity (kJ/mol)
C#Cc1cc(F)[nH+]o1	N	818.7

C#Cc1cc(F)on1

ion formed	atom	proton affinity (kJ/mol)
C#Cc1cc(F)o[nH+]1	N	829.1

C#Cc1cc(N)no1

ion formed	atom	proton affinity (kJ/mol)
C#Cc1cc(N)[nH+]o1	N	890.9
C#Cc1cc([NH3+])no1	N	824.8